# Calculated bond dissociation enthalpy by substituent (gas phase, 298.15 K, ±0.5 kcal/mol)

substituent,molecule,product,bond dissociation enthalpy (kcal/mol)
hydroxy,OC1CCN(C(F)(F)F)CC1,OC1C[CH]N(C(F)(F)F)CC1 + [H],95.0
carbamoyl,NC(=O)C1CCN(C(F)(F)F)CC1,NC(=O)C1C[CH]N(C(F)(F)F)CC1 + [H],95.0
isopropyl,CC(C)C1CCN(C(F)(F)F)CC1,CC(C)C1C[CH]N(C(F)(F)F)CC1 + [H],95.1
ethyl,CCC1CCN(C(F)(F)F)CC1,CCC1C[CH]N(C(F)(F)F)CC1 + [H],95.2
acetamido,CC(=O)NC1CCN(C(F)(F)F)CC1,CC(=O)NC1C[CH]N(C(F)(F)F)CC1 + [H],95.2
methylthio,CSC1CCN(C(F)(F)F)CC1,CSC1C[CH]N(C(F)(F)F)CC1 + [H],95.2
hydroxymethyl,OCC1CCN(C(F)(F)F)CC1,OCC1C[CH]N(C(F)(F)F)CC1 + [H],95.2
bromo,FC(F)(F)N1CCC(Br)CC1,FC(F)(F)N1[CH]CC(Br)CC1 + [H],95.3
acetoxy,CC(=O)OC1CCN(C(F)(F)F)CC1,CC(=O)OC1C[CH]N(C(F)(F)F)CC1 + [H],95.3
methoxy,COC1CCN(C(F)(F)F)CC1,COC1C[CH]N(C(F)(F)F)CC1 + [H],95.3
trifluoromethyl,FC(F)(F)C1CCN(C(F)(F)F)CC1,FC(F)(F)C1C[CH]N(C(F)(F)F)CC1 + [H],95.4
nitro,O=[N+]([O-])C1CCN(C(F)(F)F)CC1,O=[N+]([O-])C1C[CH]N(C(F)(F)F)CC1 + [H],97.2

substituent,molecule,product,bond dissociation enthalpy (kcal/mol)
2-thienyl,CC(=O)OC(CC(F)(F)F)c1cccs1,CC(=O)O[C](CC(F)(F)F)c1cccs1 + [H],85.5
4-methoxyphenyl,COc1ccc(C(CC(F)(F)F)OC(C)=O)cc1,COc1ccc([C](CC(F)(F)F)OC(C)=O)cc1 + [H],88.4
methoxycarbonyl,COC(=O)C(CC(F)(F)F)OC(C)=O,COC(=O)[C](CC(F)(F)F)OC(C)=O + [H],93.6
cyclopropyl,CC(=O)OC(CC(F)(F)F)C1CC1,CC(=O)O[C](CC(F)(F)F)C1CC1 + [H],97.2
H,CC(=O)OCCC(F)(F)F,CC(=O)O[CH]CC(F)(F)F + [H],98.1
methyl,CC(=O)OC(C)CC(F)(F)F,C[C](CC(F)(F)F)OC(C)=O + [H],98.3

substituent,molecule,product,bond dissociation enthalpy (kcal/mol)
vinyl,C=CCCCP(C)C,C=C[CH]CCP(C)C + [H],85.4
formyl,CP(C)CCCC=O,CP(C)CC[CH]C=O + [H],90.0
amino,CP(C)CCCN,CP(C)CC[CH]N + [H],91.7
chloro,CP(C)CCCCl,CP(C)CC[CH]Cl + [H],97.7
bromo,CP(C)CCCBr,CP(C)CC[CH]Br + [H],98.8
fluoromethyl,CP(C)CCCCF,CP(C)CC[CH]CF + [H],100.0
H,CCCP(C)C,[CH2]CCP(C)C + [H],101.5